## Acidities, computed (isolated molecules, 298.15 K, ±0.7 kcal/mol)

### c1ccc(CCc2ccc3ccc4nc[nH]c4c3c2)cc1

{"ion_formed": "c1ccc(CCc2ccc3ccc4nc[n-]c4c3c2)cc1", "atom": "N", "deprotonation_enthalpy_kcal_per_mol": 337.0}

### c1ccc(CNc2cccnc2)cc1

{"ion_formed": "c1ccc(C[N-]c2cccnc2)cc1", "atom": "N", "deprotonation_enthalpy_kcal_per_mol": 355.7}